# Computed electron affinities of radicals (gas phase, 298.15 K, ±2 kJ/mol)

{"radical": "[O-][O+]=C[CH]F", "anion": "[O-][O+]=C[CH-]F", "electron_affinity_kj_per_mol": 191.8}
{"radical": "CSCC(=N)OC[CH]C(=O)O", "anion": "CSCC(=N)OC[CH-]C(=O)O", "electron_affinity_kj_per_mol": 234.2}
{"radical": "O=CC1=Cc2cccc(F)c2[N]1", "anion": "O=Cc1cc2cccc(F)c2[n-]1", "electron_affinity_kj_per_mol": 305.4}
{"radical": "N#Cc1ccc(C([O])C=CC(N)=O)cc1", "anion": "N#Cc1ccc(C([O-])C=CC(N)=O)cc1", "electron_affinity_kj_per_mol": 343.6}
{"radical": "CSCC(=N)OCCC([O])=O", "anion": "CSCC(=N)OCCC(=O)[O-]", "electron_affinity_kj_per_mol": 357.8}
{"radical": "N#Cc1ccc(C(O)C=CC([NH])=O)cc1", "anion": "N#Cc1ccc(C(O)C=CC([NH-])=O)cc1", "electron_affinity_kj_per_mol": 371.1}